**Calculated geometry (isolated molecules, Å, at the energy minimum)**

COC(=O)[C@H]1CCC=C[C@@H]1[Si](C)(C)C, C11H20O2Si:

34
C11H20O2Si
C -1.662 0.996 -0.183
H 1.981 -0.634 -3.065
C -0.921 -0.124 0.504
H 1.087 -2.776 -0.596
H -0.366 0.310 1.340
C -1.961 -1.088 1.095
H 2.130 0.551 1.662
C -2.672 3.081 0.092
H 0.154 -3.816 1.334
H -3.634 2.714 -0.257
C 0.025 -0.838 -0.471
H 0.587 1.988 -2.029
H -2.531 -1.525 0.272
H -2.655 -0.539 1.732
C 0.348 -2.232 -0.017
H -2.135 3.521 -0.745
O -2.039 0.986 -1.328
C 2.647 0.074 0.828
C -1.267 -2.193 1.878
Si 1.628 0.138 -0.738
O -1.909 2.012 0.662
H 3.495 -0.085 -2.347
C 2.575 -0.638 -2.150
H -2.802 3.804 0.888
H -1.995 -2.952 2.169
H 3.599 0.590 0.691
H 2.851 -1.670 -1.933
H 0.718 2.415 -0.321
H -0.855 -1.792 2.809
H -0.471 -0.887 -1.448
C -0.183 -2.825 1.056
H 2.860 -0.956 1.114
C 1.228 1.917 -1.149
H 2.145 2.473 -1.349

Rotational constants (GHz): 0.701, 0.540, 0.367

COC(=O)[C@H]1CCC=C[C@@H]1c1ccc(C#N)cc1, C15H15NO2:

33
C15H15NO2
H -3.376 -2.077 1.206
C -4.829 0.100 1.704
H 2.827 -2.878 1.503
C -0.076 2.265 -3.203
C 0.842 -0.095 0.839
C 2.953 -1.807 -0.438
H 1.171 -1.484 2.528
C -1.283 1.166 1.355
H -0.832 2.812 -2.647
N -5.974 0.139 1.871
H 1.274 0.830 1.231
C -0.646 -0.049 1.101
H 2.796 -0.337 -2.013
C 0.748 1.201 -1.298
H -3.145 2.165 1.750
C -1.414 -1.215 1.048
C -2.786 -1.173 1.243
O 0.244 1.041 -2.529
H 4.037 -1.933 -0.440
C -3.410 0.050 1.496
C 2.592 -0.418 -0.945
H -0.696 2.074 1.387
C 1.495 -1.271 1.516
H 0.506 -0.900 -1.138
C 2.422 -2.042 0.946
H 2.558 -2.570 -1.115
C -2.655 1.222 1.552
H 3.195 0.334 -0.434
C 1.114 -0.121 -0.672
H 0.812 2.884 -3.302
H -0.452 1.971 -4.176
O 0.918 2.279 -0.784
H -0.929 -2.164 0.859

Rotational constants (GHz): 0.632, 0.276, 0.215